Computed isomers (isolated molecules, 298.15 K):

C6H6N2 (±0.8 kJ/mol):

isomer         relative enthalpy (kJ/mol)
C#CC/N=C\CC#N  11.5
C#CC/N=C/CC#N  0.0

C6H7FO4 (±2 kJ/mol):

isomer                       relative enthalpy (kJ/mol)
O=C(O)C(=O)/C=C/[C@@H](O)CF  54.5
O=C(/C=C\[C@@H](O)C(=O)O)CF  43.1
CC(=O)OCOC(=O)/C=C/F         23.4
COC(=O)[C@@H](O)/C=C/C(=O)F  16.8
CC(=O)CC(=O)OC(=O)CF         0.0

C10H21NOSi (±2 kJ/mol):

isomer                                relative enthalpy (kJ/mol)
CC(=O)N[C@@H]1CC[C@H]([Si](C)(C)C)C1  28.9
C[Si](C)(C)[C@H]1CC[C@H](C(N)=O)CC1   0.0

C9H13NO2 (±0.9 kJ/mol):

isomer                  relative enthalpy (kJ/mol)
C=CC/C=C/OCC(=C)C(N)=O  1.6
C=CC/C=C\OCC(=C)C(N)=O  0.0

C8H14N2 (±0.8 kJ/mol):

isomer                       relative enthalpy (kJ/mol)
CC(C)(C)[C@@H]1N[C@@H]1CC#N  8.9
CC(C)(C)[C@@H]1N[C@H]1CC#N   0.0

C7H14N3OP (±2 kJ/mol):

isomer                   relative enthalpy (kJ/mol)
C[P@@](CCCO)Cc1cn[nH]n1  100.8
CP(C)c1nc(CCO)c(N)[nH]1  0.0

C9H14 (±1.7 kJ/mol):

isomer               relative enthalpy (kJ/mol)
CCC1=C[C@@H]1C1CCC1  215.8
C=CC[C@@H]1C=CCCC1   0.0

C11H23N3O2S2 (±1.2 kJ/mol):

isomer                                            relative enthalpy (kJ/mol)
NN[C@@H]1CC[C@@H](CO[C@@H]2CCCS[C@H]2O)S[C@@H]1N  13.9
NN[C@@H]1CC[C@@H](CO[C@H]2CCCS[C@H]2O)S[C@@H]1N   7.3
NN[C@@H]1CC[C@@H](CO[C@H]2CCCS[C@@H]2O)S[C@@H]1N  6.8
NN[C@@H]1CC[C@@H](CO[C@H]2CCCS[C@@H]2O)S[C@H]1N   0.0